Bond dissociation enthalpies, calculated (isolated molecules, 298.15 K, ±0.02 eV):

OB(O)c1csc(S)c1

bond,radicals formed,bond dissociation enthalpy (eV)
B-O,hydroxyl radical ([OH]) + O[B]c1csc(S)c1,6.427
C-B,O[B]O + Sc1c[c]cs1,5.283
C-S,OB(O)c1c[c]sc1 + sulfanyl radical ([SH]),3.985
O-H,[O]B(O)c1csc(S)c1 + hydrogen atom ([H]),5.005
C-H,OB(O)c1[c]sc(S)c1 + hydrogen atom ([H]),4.998
S-H,OB(O)c1csc([S])c1 + hydrogen atom ([H]),3.241
C-H,OB(O)c1[c]c(S)sc1 + hydrogen atom ([H]),4.972

OB(O)c1csc(S)n1

bond,radicals formed,bond dissociation enthalpy (eV)
B-O,hydroxyl radical ([OH]) + O[B]c1csc(S)n1,6.566
C-B,O[B]O + Sc1n[c]cs1,5.375
C-S,OB(O)c1cs[c]n1 + sulfanyl radical ([SH]),3.760
O-H,[O]B(O)c1csc(S)n1 + hydrogen atom ([H]),5.113
C-H,OB(O)c1[c]sc(S)n1 + hydrogen atom ([H]),5.159
S-H,OB(O)c1csc([S])n1 + hydrogen atom ([H]),3.450

OB(O)c1ncncn1

bond,radicals formed,bond dissociation enthalpy (eV)
B-O,hydroxyl radical ([OH]) + O[B]c1ncncn1,6.597
C-B,O[B]O + [c]1ncncn1,4.869
O-H,[O]B(O)c1ncncn1 + hydrogen atom ([H]),5.206
C-H,OB(O)c1n[c]ncn1 + hydrogen atom ([H]),4.665

OB(O)c1ncno1

bond,radicals formed,bond dissociation enthalpy (eV)
B-O,hydroxyl radical ([OH]) + O[B]c1ncno1,6.621
C-B,O[B]O + [c]1ncno1,5.516
O-H,[O]B(O)c1ncno1 + hydrogen atom ([H]),5.164
C-H,OB(O)c1n[c]no1 + hydrogen atom ([H]),5.172

OB(O)c1ncon1

bond,radicals formed,bond dissociation enthalpy (eV)
B-O,hydroxyl radical ([OH]) + O[B]c1ncon1,6.399
C-B,O[B]O + [c]1ncon1,5.228
O-H,[O]B(O)c1ncon1 + hydrogen atom ([H]),4.910
C-H,OB(O)c1n[c]on1 + hydrogen atom ([H]),4.926

OB(O)c1nnc[nH]1

bond,radicals formed,bond dissociation enthalpy (eV)
B-O,hydroxyl radical ([OH]) + O[B]c1nnc[nH]1,6.615
C-B,O[B]O + [c]1nnc[nH]1,5.663
O-H,[O]B(O)c1nnc[nH]1 + hydrogen atom ([H]),5.157
C-H,OB(O)c1nn[c][nH]1 + hydrogen atom ([H]),5.163
N-H,OB(O)C1=NN=C[N]1 + hydrogen atom ([H]),4.711